## Conformers, calculated (gas phase, atoms numbered as in the SMILES, hydrogens last, ±0.1 kcal/mol)

### O[C@@H](c1cnccc1Cl)[C@]12CCOC[C@H]1CCNC2

conformer,shape,energy above the lowest (kcal/mol)
1,H20-O1-C2-C3 158°; O1-C2-C3-C4 38°; O1-C2-C10-C11 -81°; C2 on C10 equatorial; C19 on C10 axial; C16 on C15 equatorial; C2 on C10 axial; C11 on C10 equatorial; C14 on C15 axial,0.00
2,H20-O1-C2-C3 56°; O1-C2-C3-C4 37°; O1-C2-C10-C11 170°; C2 on C10 axial; C19 on C10 equatorial; C16 on C15 axial; C2 on C10 equatorial; C11 on C10 axial; C14 on C15 equatorial,0.83
3,H20-O1-C2-C3 59°; O1-C2-C3-C4 42°; O1-C2-C10-C11 55°; C2 on C10 axial; C19 on C10 equatorial; C16 on C15 axial; C2 on C10 equatorial; C11 on C10 axial; C14 on C15 equatorial,2.50
4,H20-O1-C2-C3 150°; O1-C2-C3-C4 -140°; O1-C2-C10-C11 -77°; C2 on C10 equatorial; C19 on C10 axial; C16 on C15 equatorial; C2 on C10 axial; C11 on C10 equatorial; C14 on C15 axial,2.69
5,H20-O1-C2-C3 55°; O1-C2-C3-C4 33°; O1-C2-C10-C11 61°; C2 on C10 equatorial; C19 on C10 axial; C16 on C15 equatorial; C2 on C10 axial; C11 on C10 equatorial; C14 on C15 axial,2.94

### O=[N+]([O-])[C@@H]1CCCC[C@@H]2C[C@H]21

conformer,shape,energy above the lowest (kcal/mol)
1,O1-N2-C4-C5 -113°,0.00
2,O1-N2-C4-C5 58°,0.04

### O=[N+]([O-])[C@@H]1CCCC[C@H]2C[C@H]21

conformer,shape,energy above the lowest (kcal/mol)
1,O1-N2-C4-C5 60°,0.00
2,O1-N2-C4-C5 66°,2.92
3,O1-N2-C4-C5 110°,4.01
4,O1-N2-C4-C5 -109°,4.69

### C#C[C@@]1(C(=O)O)C[C@@H](/C=N/c2cn[nH]c2)CN[C@@H]1N(C)C

conformer,shape,energy above the lowest (kcal/mol)
1,C2-C3-C4-O5 24°; C3-C4-O6-H23 7°; C7-C8-C9-N10 124°; C9-N10-C11-C12 -16°; N17-C18-N19-C20 144°; C2 on C3 equatorial; C4 on C3 axial; C9 on C8 equatorial; N19 on C18 equatorial; hydrogen bond O6-H···N17 1.69 Å,0.00
2,C2-C3-C4-O5 23°; C3-C4-O6-H23 8°; C7-C8-C9-N10 8°; C9-N10-C11-C12 12°; N17-C18-N19-C20 -82°; C2 on C3 equatorial; C4 on C3 axial; C9 on C8 equatorial; N19 on C18 equatorial; hydrogen bond O6-H···N17 1.71 Å,0.77
3,C2-C3-C4-O5 103°; C3-C4-O6-H23 -9°; C7-C8-C9-N10 -131°; C9-N10-C11-C12 20°; N17-C18-N19-C20 142°; C2 on C3 equatorial; C4 on C3 axial; C9 on C8 equatorial; N19 on C18 equatorial; hydrogen bond O6-H···N19 1.73 Å,1.38
4,C2-C3-C4-O5 81°; C3-C4-O6-H23 -7°; C7-C8-C9-N10 105°; C9-N10-C11-C12 151°; N17-C18-N19-C20 160°; hydrogen bond O6-H···N19 1.61 Å,2.79

### C#C[C@@]1(C(=O)O)C[C@H](/C=N/c2cn[nH]c2)CN[C@H]1N(C)C

conformer,shape,energy above the lowest (kcal/mol)
1,C2-C3-C4-O5 95°; C3-C4-O6-H23 -9°; C7-C8-C9-N10 128°; C9-N10-C11-C12 -19°; N17-C18-N19-C20 -82°; C2 on C3 axial; C4 on C3 equatorial; C9 on C8 equatorial; N19 on C18 equatorial; hydrogen bond O6-H···N19 1.68 Å,0.00
2,C2-C3-C4-O5 96°; C3-C4-O6-H23 -9°; C7-C8-C9-N10 128°; C9-N10-C11-C12 -149°; N17-C18-N19-C20 -82°; C2 on C3 axial; C4 on C3 equatorial; C9 on C8 equatorial; N19 on C18 equatorial; hydrogen bond O6-H···N19 1.68 Å,0.62
3,C2-C3-C4-O5 173°; C3-C4-O6-H23 -177°; C7-C8-C9-N10 -3°; C9-N10-C11-C12 -148°; N17-C18-N19-C20 -78°; C2 on C3 axial; C4 on C3 equatorial; C9 on C8 equatorial; N19 on C18 equatorial,3.33
4,C2-C3-C4-O5 -168°; C3-C4-O6-H23 176°; C7-C8-C9-N10 125°; C9-N10-C11-C12 150°; N17-C18-N19-C20 166°; C2 on C3 axial; C4 on C3 equatorial; C9 on C8 equatorial; N19 on C18 equatorial,4.41
5,C2-C3-C4-O5 15°; C3-C4-O6-H23 -176°; C7-C8-C9-N10 125°; C9-N10-C11-C12 150°; N17-C18-N19-C20 165°; C2 on C3 axial; C4 on C3 equatorial; C9 on C8 equatorial; N19 on C18 equatorial,5.38